## Computed bond lengths and angles (gas phase, atoms numbered as in the SMILES, hydrogens last)

### C[C@H](O)c1nc(F)ns1

bond	length (Å)
C1-C2	1.515
C2-O3	1.419
C2-C4	1.500
C4:N5	1.309
N5:C6	1.354
C6-F7	1.312
C6:N8	1.299
N8:S9	1.651
S9:C4	1.712

angle	value (degrees)
C1-C2-O3	107.7
C1-C2-C4	110.8
O3-C2-C4	109.6
C2-C4-N5	125.0
C2-C4-S9	122.6
N5-C4-S9	112.3
C4-N5-C6	106.7
N5-C6-F7	117.8
N5-C6-N8	122.3
F7-C6-N8	119.9
C6-N8-S9	106.1
N8-S9-C4	92.5

### C[C@H](O)c1sccc1CC(=O)N1CCCC1

bond	length (Å)
C1-C2	1.515
C2-O3	1.414
C2-C4	1.508
C4:S5	1.721
S5:C6	1.708
C6:C7	1.364
C7:C8	1.426
C8-C9	1.505
C9-C10	1.520
C10=O11	1.231
C10-N12	1.344
N12-C13	1.464
C13-C14	1.526
C14-C15	1.527
C15-C16	1.524
C8:C4	1.374
C16-N12	1.465

angle	value (degrees)
C1-C2-O3	107.0
C1-C2-C4	113.1
O3-C2-C4	111.6
C2-C4-S5	121.5
C2-C4-C8	127.6
S5-C4-C8	110.8
C4-S5-C6	92.6
S5-C6-C7	111.5
C6-C7-C8	112.7
C7-C8-C9	123.2
C7-C8-C4	112.5
C9-C8-C4	124.3
C8-C9-C10	110.2
C9-C10-O11	120.6

### C[C@H](OB(O)c1ccoc1)c1cnsn1

bond	length (Å)
C1-C2	1.517
C2-O3	1.426
O3-B4	1.361
B4-O5	1.367
B4-C6	1.548
C6:C7	1.443
C7:C8	1.352
C8:O9	1.362
O9:C10	1.353
C2-C11	1.502
C11:C12	1.420
C12:N13	1.323
N13:S14	1.624
S14:N15	1.626
C10:C6	1.362
N15:C11	1.323

angle	value (degrees)
C1-C2-O3	110.2
C1-C2-C11	111.7
O3-C2-C11	107.1
C2-O3-B4	120.6
O3-B4-O5	118.7
O3-B4-C6	118.0
O5-B4-C6	123.3
B4-C6-C7	129.9
B4-C6-C10	125.7
C7-C6-C10	104.4
C6-C7-C8	106.9
C7-C8-O9	110.4
C8-O9-C10	106.5
O9-C10-C6	111.9

### C[C@](OB(O)c1cnn[nH]1)(B(O)O)[C@H]1CNCc2[nH]nnc21

bond	length (Å)
C1-C2	1.527
C2-O3	1.461
O3-B4	1.354
B4-O5	1.361
B4-C6	1.557
C6:C7	1.380
C7:N8	1.359
N8:N9	1.305
N9:N10	1.333
C2-B11	1.619
B11-O12	1.361
B11-O13	1.346
C2-C14	1.554
C14-C15	1.538
C15-N16	1.464
N16-C17	1.459
C17-C18	1.486
C18:N19	1.349
N19:N20	1.342
N20:N21	1.302
N21:C22	1.363
N10:C6	1.357
C22-C14	1.498
C22:C18	1.368

angle	value (degrees)
C1-C2-O3	109.8
C1-C2-B11	112.5
C1-C2-C14	111.7
O3-C2-B11	109.4
O3-C2-C14	103.3
B11-C2-C14	109.7
C2-O3-B4	127.3
O3-B4-O5	122.3
O3-B4-C6	115.3
O5-B4-C6	122.3
B4-C6-C7	135.2
B4-C6-N10	122.9
C7-C6-N10	101.9
C6-C7-N8	109.8